# Calculated conformers (isolated molecules, atoms numbered as in the SMILES, hydrogens last, ±0.1 kcal/mol)

## COc1cncc(CO)c1N(C)[C@H]1CCCCS[C@@H]2CNC[C@H]21

{"conformer": "1", "shape": "C1-O2-C3-C4 0°; C6-C7-C8-O9 132°; C7-C8-O9-H31 58°; C7-C10-N11-C12 114°; C10-N11-C13-C14 49°", "energy_above_the_lowest_kcal_per_mol": 0.00}
{"conformer": "2", "shape": "C1-O2-C3-C4 2°; C6-C7-C8-O9 -129°; C7-C8-O9-H31 -56°; C7-C10-N11-C12 103°; C10-N11-C13-C14 51°", "energy_above_the_lowest_kcal_per_mol": 0.10}
{"conformer": "3", "shape": "C1-O2-C3-C4 -1°; C6-C7-C8-O9 72°; C7-C8-O9-H31 95°; C7-C10-N11-C12 -89°; C10-N11-C13-C14 127°; hydrogen bond O9-H···N21 1.90 Å", "energy_above_the_lowest_kcal_per_mol": 0.74}
{"conformer": "4", "shape": "C1-O2-C3-C4 -10°; C6-C7-C8-O9 136°; C7-C8-O9-H31 52°; C7-C10-N11-C12 -102°; C10-N11-C13-C14 -157°", "energy_above_the_lowest_kcal_per_mol": 2.04}
{"conformer": "5", "shape": "C1-O2-C3-C4 -4°; C6-C7-C8-O9 -138°; C7-C8-O9-H31 -51°; C7-C10-N11-C12 -113°; C10-N11-C13-C14 155°", "energy_above_the_lowest_kcal_per_mol": 3.29}

## COc1cncc(CO)c1N(C)[C@H]1CCCCS[C@@H]2CNC[C@@H]21

{"conformer": "1", "shape": "C1-O2-C3-C4 -2°; C6-C7-C8-O9 -119°; C7-C8-O9-H31 -56°; C7-C10-N11-C12 -145°; C10-N11-C13-C14 72°", "energy_above_the_lowest_kcal_per_mol": 0.00}
{"conformer": "2", "shape": "C1-O2-C3-C4 -11°; C6-C7-C8-O9 133°; C7-C8-O9-H31 51°; C7-C10-N11-C12 -94°; C10-N11-C13-C14 172°", "energy_above_the_lowest_kcal_per_mol": 1.19}
{"conformer": "3", "shape": "C1-O2-C3-C4 4°; C6-C7-C8-O9 109°; C7-C8-O9-H31 -51°; C7-C10-N11-C12 133°; C10-N11-C13-C14 122°", "energy_above_the_lowest_kcal_per_mol": 1.66}
{"conformer": "4", "shape": "C1-O2-C3-C4 3°; C6-C7-C8-O9 -8°; C7-C8-O9-H31 173°; C7-C10-N11-C12 -143°; C10-N11-C13-C14 71°", "energy_above_the_lowest_kcal_per_mol": 3.38}
{"conformer": "5", "shape": "C1-O2-C3-C4 -2°; C6-C7-C8-O9 -135°; C7-C8-O9-H31 -52°; C7-C10-N11-C12 -120°; C10-N11-C13-C14 -164°", "energy_above_the_lowest_kcal_per_mol": 4.27}

## OC[C@H]1CCC[C@H](C#C[C@H]2CCCCN2)C1

{"conformer": "1", "shape": "H17-O1-C2-C3 -179°; O1-C2-C3-C4 61°; C2 on C3 axial; C8 on C7 equatorial; C9 on C10 equatorial", "energy_above_the_lowest_kcal_per_mol": 0.00}
{"conformer": "2", "shape": "H17-O1-C2-C3 178°; O1-C2-C3-C4 175°; C2 on C3 axial; C8 on C7 equatorial; C9 on C10 equatorial", "energy_above_the_lowest_kcal_per_mol": 0.09}
{"conformer": "3", "shape": "H17-O1-C2-C3 71°; O1-C2-C3-C4 173°; C2 on C3 axial; C8 on C7 equatorial; C9 on C10 equatorial", "energy_above_the_lowest_kcal_per_mol": 0.32}
{"conformer": "4", "shape": "H17-O1-C2-C3 -61°; O1-C2-C3-C4 178°", "energy_above_the_lowest_kcal_per_mol": 3.72}
{"conformer": "5", "shape": "H17-O1-C2-C3 -180°; O1-C2-C3-C4 -63°", "energy_above_the_lowest_kcal_per_mol": 3.87}